Torsional energies (computed, isolated molecules, the rest relaxed at each angle, atoms numbered as in the SMILES, hydrogens last, ±0.1 kcal/mol):

CS(=O)(=O)c1cccc2ccccc12:

| C1-S2-C5-C6 angle (degrees) | torsional energy (kcal/mol) |
| --- | --- |
| -150 | 6.3 |
| -120 | 0.6 |
| -90 | 0.8 |
| -60 | 3.5 |
| -30 | 4.3 |
| 0 | 3.4 |
| 30 | 4.3 |
| 60 | 3.5 |
| 90 | 0.8 |
| 120 | 0.6 |
| 150 | 6.3 |
| 180 | 9.7 |

CC#CC1=CCC[C@@H]1C(C)=O:

| C7-C8-C9-C10 angle (degrees) | torsional energy (kcal/mol) |
| --- | --- |
| -150 | 1.2 |
| -120 | 1.7 |
| -90 | 1.2 |
| -60 | 1.1 |
| -30 | 1.9 |
| 0 | 3.8 |
| 30 | 4.4 |
| 60 | 2.9 |
| 90 | 1.8 |
| 120 | 1.7 |
| 150 | 0.3 |
| 180 | 0.2 |

N#CCc1ccn[nH]1:

| C2-C3-C4-C5 angle (degrees) | torsional energy (kcal/mol) |
| --- | --- |
| -150 | 0.3 |
| -120 | 0.8 |
| -90 | 1.4 |
| -60 | 1.7 |
| -30 | 1.3 |
| 0 | 1.0 |
| 30 | 1.3 |
| 60 | 1.7 |
| 90 | 1.4 |
| 120 | 0.8 |
| 150 | 0.3 |
| 180 | 0.0 |

CC[C@@H]1CC[C@@H](S)C1=O:

| C1-C2-C3-C4 angle (degrees) | torsional energy (kcal/mol) |
| --- | --- |
| -150 | 1.7 |
| -120 | 3.1 |
| -90 | 0.7 |
| -60 | 0.5 |
| -30 | 3.2 |
| 0 | 5.0 |
| 30 | 2.3 |
| 60 | 0.3 |
| 90 | 3.2 |
| 120 | 4.2 |
| 150 | 2.3 |
| 180 | 0.4 |

CCC/N=N/C:

| C1-C2-C3-N4 angle (degrees) | torsional energy (kcal/mol) |
| --- | --- |
| -150 | 1.1 |
| -120 | 3.0 |
| -90 | 1.0 |
| -60 | 0.0 |
| -30 | 2.6 |
| 0 | 4.9 |
| 30 | 2.6 |
| 60 | 0.0 |
| 90 | 1.0 |
| 120 | 3.0 |
| 150 | 1.1 |
| 180 | 0.0 |